# Conformers of c1cnnc(/N=N/[C@H]2CC[C@@H]3[C@H]4C[C@H]4CCN[C@H]3C2)c1, calculated (isolated molecules, atoms numbered as in the SMILES, hydrogens last, from a machine-learned potential, ±0.4 kJ/mol)

| conformer | shape | ΔE (kJ/mol) |
| --- | --- | --- |
| 1 | N4-C5-N6-N7 -160°; N6-N7-C8-C9 125°; N7 on C8 equatorial; C12 on C11 equatorial; N17 on C18 equatorial | 0.0 |
| 2 | N4-C5-N6-N7 170°; N6-N7-C8-C9 121°; N7 on C8 equatorial; C12 on C11 equatorial; N17 on C18 equatorial | 0.1 |
| 3 | N4-C5-N6-N7 159°; N6-N7-C8-C9 117°; N7 on C8 equatorial; C12 on C11 equatorial; N17 on C18 equatorial | 2.3 |
| 4 | N4-C5-N6-N7 -50°; N6-N7-C8-C9 116°; N7 on C8 equatorial; C12 on C11 equatorial; N17 on C18 equatorial | 6.4 |
| 5 | N4-C5-N6-N7 46°; N6-N7-C8-C9 122°; N7 on C8 equatorial; C12 on C11 equatorial; N17 on C18 equatorial | 6.5 |